Computed enthalpies of isomers (isolated molecules, 298.15 K):

**C10H10O2S (±0.2 kcal/mol)**

isomer	enthalpy above the lowest of these (kcal/mol)
O=C(O)C/C=C/c1cccc(S)c1	0.0
O=C(O)C/C=C\c1cccc(S)c1	0.7

**C9H16O2Si (±0.2 kcal/mol)**

isomer	enthalpy above the lowest of these (kcal/mol)
C=C[C@H]1COC(=O)[C@@H]1[Si](C)(C)C	0.0
C=C[C@H]1COC(=O)[C@H]1[Si](C)(C)C	1.5

**C11H19ClF5NO2Si (±0.3 kcal/mol)**

isomer	enthalpy above the lowest of these (kcal/mol)
CN(C)[C@H](O[C@]1(Cl)[C@@](F)(C(F)F)[C@]1(F)[C@@H](O)F)[Si](C)(C)C	0.0
CN(C)[C@H](O[C@]1(Cl)[C@](F)(C(F)F)[C@@]1(F)[C@@H](O)F)[Si](C)(C)C	0.3
CN(C)[C@H](O[C@]1(Cl)[C@@](F)(C(F)F)[C@@]1(F)[C@H](O)F)[Si](C)(C)C	2.7
CN(C)[C@H](O[C@]1(Cl)[C@@](F)(C(F)F)[C@@]1(F)[C@@H](O)F)[Si](C)(C)C	3.0

**C14H10N8O2 (±1 kcal/mol)**

isomer	enthalpy above the lowest of these (kcal/mol)
Cc1nnc(C)c2c(C(=O)NC#N)n(C(=O)c3cnccn3)nc12	0.0
CN(c1ccncc1)c1nnncc1Oc1cncc2nnoc12	56.3
C=Cc1nc(C#N)nc(N(C=O)Cn2cnnc2)c1C#C/C=N\O	59.2

**C9H16O3 (±0.2 kcal/mol)**

isomer	enthalpy above the lowest of these (kcal/mol)
COC(=O)C/C(O)=C/C(C)(C)C	0.0
COC(=O)C/C(O)=C\C(C)(C)C	3.5

**C20H28O2S (±1 kcal/mol)**

isomer	enthalpy above the lowest of these (kcal/mol)
CCc1cccc(SC[C@H]2CCC[C@H]3CCC[C@@H]3[C@@H]2C(=O)O)c1	0.0
CC[C@H](CCc1ccccc1)C(=O)[C@H]1C[C@H](C)CCS[C@@H]1C=O	21.4

**C7H12O4 (±0.2 kcal/mol)**

isomer	enthalpy above the lowest of these (kcal/mol)
COC[C@H](O)/C=C/C(=O)OC	0.0
COC[C@H](O)/C=C\C(=O)OC	1.6

**C9H8F2O3 (±0.2 kcal/mol)**

isomer	enthalpy above the lowest of these (kcal/mol)
O=C(/C=C/[C@H](O)c1ccco1)C(F)F	0.0
O=C(/C=C\[C@H](O)c1ccco1)C(F)F	1.5